## Reaction enthalpies from bond strengths (computed, gas phase, 298.15 K, bond dissociation enthalpies in kcal/mol, ±0.4 kcal/mol)

C#[N+][O-] + BrBr -> Br + [O-][N+]#CBr; broken H-C in C#[N+][O-] 104.7, Br-Br in BrBr 46.0; formed H-Br in Br 87.2, C-Br in [O-][N+]#CBr 62.4; ΔH 150.7 - 149.6 = 1.1 kcal/mol

C=C(C)C#[N+][O-] + O -> C=C(C)O + C#[N+][O-]; broken C-C in C=C(C)C#[N+][O-] 106.8, O-H in O 118.6; formed C-O in C=C(C)O 109.7, C-H in C#[N+][O-] 104.7; ΔH 225.4 - 214.4 = 11.0 kcal/mol

C=CCC#[N+][O-] + O -> C=C(O)CC#[N+][O-] + [H][H]; broken C-H in C=CCC#[N+][O-] 109.5, O-H in O 118.6; formed C-O in C=C(O)CC#[N+][O-] 110.4, H-H in [H][H] 104.1; ΔH 228.1 - 214.5 = 13.6 kcal/mol